Conformers, computed (isolated molecules, atoms numbered as in the SMILES, hydrogens last, from a machine-learned potential, ±0.4 kJ/mol):

COCNC(=O)c1cccc(C(N)=O)c1:

conformer,shape,relative energy (kJ/mol)
1,C1-O2-C3-N4 71°; O2-C3-N4-C5 -102°; C3-N4-C5-O6 -5°; N4-C5-C7-C8 -25°; C10-C11-C12-N13 -164°,0.00
2,C1-O2-C3-N4 -71°; O2-C3-N4-C5 102°; C3-N4-C5-O6 6°; N4-C5-C7-C8 19°; C10-C11-C12-N13 -167°,0.81
3,C1-O2-C3-N4 68°; O2-C3-N4-C5 86°; C3-N4-C5-O6 4°; N4-C5-C7-C8 163°; C10-C11-C12-N13 18°,7.78
4,C1-O2-C3-N4 176°; O2-C3-N4-C5 -93°; C3-N4-C5-O6 -12°; N4-C5-C7-C8 -27°; C10-C11-C12-N13 -163°,7.84
5,C1-O2-C3-N4 173°; O2-C3-N4-C5 -95°; C3-N4-C5-O6 -174°; N4-C5-C7-C8 -143°; C10-C11-C12-N13 -25°,12.35

CC(=O)Oc1ccc2nc(N)[nH]c2c1:

conformer,shape,relative energy (kJ/mol)
1,C1-C2-O4-C5 -178°; C2-O4-C5-C6 129°; N9-C10-N11-H20 -11°,0.00
2,C1-C2-O4-C5 179°; C2-O4-C5-C6 90°; N9-C10-N11-H20 10°,1.20
3,C1-C2-O4-C5 0°; C2-O4-C5-C6 -89°; N9-C10-N11-H20 -11°,14.36

O=C1CC[C@H](Cc2ccccc2)C[C@H]1CO:

conformer,shape,relative energy (kJ/mol)
1,C4-C5-C6-C7 65°; C5-C6-C7-C8 75°; C13-C14-C15-O16 63°; C14-C15-O16-H34 66°; hydrogen bond O16-H···O1 2.14 Å,0.00
2,C4-C5-C6-C7 65°; C5-C6-C7-C8 -103°; C13-C14-C15-O16 -174°; C14-C15-O16-H34 -66°; hydrogen bond O16-H···O1 2.15 Å,0.47
3,C4-C5-C6-C7 64°; C5-C6-C7-C8 74°; C13-C14-C15-O16 170°; C14-C15-O16-H34 46°,2.84
4,C4-C5-C6-C7 57°; C5-C6-C7-C8 -104°; C13-C14-C15-O16 63°; C14-C15-O16-H34 71°; hydrogen bond O16-H···O1 2.22 Å,3.74
5,C4-C5-C6-C7 171°; C5-C6-C7-C8 -70°; C13-C14-C15-O16 63°; C14-C15-O16-H34 71°; hydrogen bond O16-H···O1 2.23 Å,3.98

O=C1CC[C@H](Cc2ccccc2)C[C@@H]1CO:

conformer,shape,relative energy (kJ/mol)
1,C4-C5-C6-C7 174°; C5-C6-C7-C8 -75°; C13-C14-C15-O16 175°; C14-C15-O16-H34 65°; hydrogen bond O16-H···O1 2.13 Å,0.00
2,C4-C5-C6-C7 174°; C5-C6-C7-C8 -77°; C13-C14-C15-O16 176°; C14-C15-O16-H34 66°; hydrogen bond O16-H···O1 2.13 Å,0.06
3,C4-C5-C6-C7 63°; C5-C6-C7-C8 -105°; C13-C14-C15-O16 175°; C14-C15-O16-H34 66°; hydrogen bond O16-H···O1 2.13 Å,0.11
4,C4-C5-C6-C7 -60°; C5-C6-C7-C8 -87°; C13-C14-C15-O16 -62°; C14-C15-O16-H34 -68°; hydrogen bond O16-H···O1 2.15 Å,4.23